Calculated conformers (gas phase, atoms numbered as in the SMILES, hydrogens last, machine-learned potential, ±0.4 kJ/mol)

Clc1ccc(/C=N\Cc2cccs2)cc1

conformer: shape | energy above the lowest (kJ/mol)
- 1: C4-C5-C6-N7 140°; C6-N7-C8-C9 105°; N7-C8-C9-C10 -148° | 0.00
- 2: C4-C5-C6-N7 136°; C6-N7-C8-C9 107°; N7-C8-C9-C10 -144° | 0.02
- 3: C4-C5-C6-N7 -144°; C6-N7-C8-C9 -99°; N7-C8-C9-C10 -6° | 0.22

CC(=O)[C@H]1C[C@H](Cc2ccccc2)C(=O)O1

- 1: C1-C2-C4-C5 -148°; C5-C6-C7-C8 -52°; C6-C7-C8-C9 -80° | 0.00
- 2: C1-C2-C4-C5 -138°; C5-C6-C7-C8 -52°; C6-C7-C8-C9 96° | 0.02
- 3: C1-C2-C4-C5 -131°; C5-C6-C7-C8 -49°; C6-C7-C8-C9 -81° | 0.88
- 4: C1-C2-C4-C5 -142°; C5-C6-C7-C8 -51°; C6-C7-C8-C9 96° | 0.89
- 5: C1-C2-C4-C5 -126°; C5-C6-C7-C8 65°; C6-C7-C8-C9 81° | 3.32

CC(=O)[C@H]1C[C@@H](Cc2ccccc2)C(=O)O1

- 1: C1-C2-C4-C5 -86°; C5-C6-C7-C8 54°; C6-C7-C8-C9 -96° | 0.00
- 2: C1-C2-C4-C5 -88°; C5-C6-C7-C8 52°; C6-C7-C8-C9 -98° | 0.21
- 3: C1-C2-C4-C5 -97°; C5-C6-C7-C8 -64°; C6-C7-C8-C9 100° | 5.43
- 4: C1-C2-C4-C5 -99°; C5-C6-C7-C8 -67°; C6-C7-C8-C9 -81° | 5.48

C#CCOC(=O)CC#CC

- 1: C2-C3-O4-C5 -180°; C3-O4-C5-O6 1°; O4-C5-C7-C8 -179° | 0.00
- 2: C2-C3-O4-C5 -82°; C3-O4-C5-O6 -3°; O4-C5-C7-C8 168° | 0.54
- 3: C2-C3-O4-C5 -82°; C3-O4-C5-O6 -3°; O4-C5-C7-C8 169° | 0.61
- 4: C2-C3-O4-C5 -180°; C3-O4-C5-O6 -1°; O4-C5-C7-C8 -64° | 1.19
- 5: C2-C3-O4-C5 -82°; C3-O4-C5-O6 -1°; O4-C5-C7-C8 53° | 1.46

C1CN[C@H]2CC[C@H]3CNCC[C@H]3S[C@H]2C1

- 1: C5 on C4 equatorial; S13 on C14 axial; C6 on C7 equatorial; S13 on C12 axial | 0.00
- 2: C5 on C4 equatorial; S13 on C14 axial; C6 on C7 axial; S13 on C12 equatorial | 16.53
- 3: differs in other angles | 21.75
- 4: differs in other angles | 30.12

C1CN[C@H]2CC[C@H]3CNCC[C@@H]3S[C@H]2C1

- 1: differs in other angles | 0.00
- 2: differs in other angles | 1.45
- 3: differs in other angles | 11.38
- 4: C5 on C4 axial; S13 on C14 equatorial; C6 on C7 equatorial; S13 on C12 equatorial | 12.63
- 5: differs in other angles | 23.13